Geometry (calculated, isolated molecules, Å, at the energy minimum)

25
C9H14O2
C 1.1343 1.7525 -0.8482
H -0.2071 -0.0381 -3.0355
H -0.4214 1.3540 0.5174
H 0.7003 -0.9999 -1.0268
C 0.4268 0.7950 0.1012
O 1.9686 2.5695 -0.5930
H -1.0600 -2.8029 -1.5460
H 0.9471 2.1262 2.4481
H -1.3141 1.0017 -2.1140
O 0.6748 1.5563 -2.1108
H 2.4552 1.2139 2.8925
H 2.1714 -0.2397 0.9047
H -0.3918 0.0061 2.6226
H -2.7051 -2.5887 -0.9546
C -1.8346 -2.0631 -1.3426
H -2.1195 -1.6098 -2.2924
C -1.3379 -1.0175 -0.3529
C -0.1045 -0.2802 -0.8433
C 1.4807 1.1879 2.4317
H -2.1273 -0.2862 -0.1562
H 1.1146 -0.9154 3.0609
H -1.1063 -1.4929 0.6015
C 1.3032 0.3238 1.2215
C -0.3285 0.5287 -2.1171
C 0.6811 -0.0813 2.5311

Structure: CC[C@H]1COC(=O)[C@@H]1C1CC1

26
C12H10BrNO2
C -1.8451 -1.4927 -0.1934
H 2.7442 -2.3739 -3.0912
H 1.8716 0.9899 0.0548
H 1.0443 -2.6457 -3.3413
C -0.0617 3.5321 1.2125
O -0.7763 -2.1573 -2.0443
C -0.4378 -1.3259 0.0213
C -0.9096 1.3965 1.9341
C -1.9726 -1.9940 -1.4454
C 1.0679 1.4990 0.5716
Br -3.4630 -2.4743 -2.4305
H -0.1316 4.6104 1.1928
H -1.8095 3.2792 2.4332
C 1.5758 -1.7960 -1.5379
H -1.6417 0.8172 2.4833
C -1.0043 2.7845 1.9082
C 0.1646 -1.7371 -1.1292
H 1.7146 3.4627 0.0087
C 0.9753 2.8855 0.5464
H -0.3023 -1.1680 2.1295
C 0.1235 0.7430 1.2668
C 0.2064 -0.7658 1.2525
N 1.7992 -2.3384 -2.7586
O 2.4667 -1.3821 -0.8137
H 1.2466 -1.0805 1.2809
H -2.6453 -1.2683 0.4890

Structure: NC(=O)c1oc(Br)cc1Cc1ccccc1

24
C6H11O6P
P 2.1487 -0.3012 0.8113
O -2.6765 -0.3889 0.1051
O -3.6531 0.8384 -1.5184
O 0.8887 -0.1072 -0.1565
C -5.0195 -0.3987 0.0320
C 2.4415 2.2890 0.7962
H -0.4003 -1.1611 1.1224
C -3.7473 0.1017 -0.5763
O 2.3459 1.0659 1.5396
H 4.4034 -1.3069 -1.6217
O 2.0274 -1.4366 1.7061
C -1.4311 0.0142 -0.3319
H 2.5341 3.0822 1.5288
H -1.4044 0.6944 -1.1673
H 2.6455 -1.5541 -1.7468
C -0.3664 -0.4710 0.2922
H 1.5442 2.4350 0.1991
C 3.4873 -1.4620 -1.0639
H 3.5684 -2.3519 -0.4449
H -5.8482 -0.1581 -0.6236
H -4.9597 -1.4705 0.2009
O 3.3175 -0.3022 -0.2341
H 3.3179 2.2661 0.1540
H -5.1643 0.0833 0.9975

Structure: COP(=O)(OC)O/C=C/OC(C)=O

24
C6H11O6P
O -1.1373 -2.0618 0.8095
C 1.2323 1.7165 -4.0066
O -0.0343 0.0869 0.4041
C 0.2139 2.2587 -3.0544
H 2.6935 -1.4898 3.0081
O -0.4854 3.2167 -3.2310
H -1.0287 -3.7287 2.0404
H 2.1964 1.6386 -3.5096
H 1.3003 2.3691 -4.8689
H -2.3725 -3.6676 0.8769
H -1.5338 1.4522 0.9418
C -0.7302 1.8717 -0.9632
H 1.3605 -0.5123 3.6783
O 0.9798 -1.5591 1.9252
H 2.2503 0.0510 2.2394
O -1.1262 -0.3047 2.6900
C -0.8402 1.1789 0.1624
C 1.8746 -0.8205 2.7716
P -0.4060 -0.9122 1.5782
O 0.1777 1.4966 -1.9250
H 0.9388 0.7155 -4.3164
H -2.4163 -2.6477 2.3383
C -1.7793 -3.0917 1.5776
H -1.3278 2.7437 -1.1667

Structure: COP(=O)(OC)O/C=C\OC(C)=O

14
C6H6O2
O -1.1486 1.4524 1.4444
C -0.8223 0.0873 1.2123
H 1.0929 -0.0093 -3.0893
H 0.7304 -2.5076 -2.0495
C -0.1020 0.8690 2.2236
H -1.5637 -0.6284 1.5488
C 0.5192 -1.5322 -1.6541
H 0.1367 1.6798 -1.1323
O -0.0403 -1.5032 -0.4123
C 0.6828 -0.2760 -2.1319
H -0.3375 0.7287 3.2706
C 0.1899 0.6063 -1.1155
C -0.2296 -0.1918 -0.1031
H 0.8923 1.2250 1.9883

Structure: c1coc([C@H]2CO2)c1

28
C8H11F3N4O2
N 0.0782 -1.5116 1.4053
H -0.6862 1.4528 -2.8909
H -1.5888 0.5517 3.4752
H 2.3602 0.2460 -3.3825
C -1.4121 -0.2456 0.2107
C 0.9836 0.4496 -1.9908
H 1.2350 -0.5552 -1.6426
H 2.8528 1.2652 -0.6064
H -2.2739 -0.4637 -2.8427
H -1.0736 -1.4498 -1.9861
H -0.1258 0.0383 -3.7630
C -0.3055 -0.8963 2.5067
C -1.4234 -0.4363 -2.1663
H 2.0045 0.5042 0.5719
O -1.9620 0.1116 -0.9524
C -1.3050 0.0842 2.5455
F 0.2216 -2.6304 4.0095
O 2.0448 0.9515 -2.8144
C -0.3276 0.4291 -2.7633
C 0.4255 -1.3397 3.7488
N -0.4853 -1.1892 0.2407
N 2.0269 1.3264 -0.0187
F 0.0108 -0.6451 4.8165
C -1.8846 0.4189 1.3538
N 0.8604 1.2857 -0.8363
H -2.6559 1.1675 1.2603
F 1.7405 -1.1551 3.6382
H 0.6651 2.2356 -1.1265

Structure: NN[C@H](O)CCOc1ccc(C(F)(F)F)nn1